Enthalpies of homolysis, computed (gas phase, 298.15 K, some bonds left out, ±1.9 kJ/mol)

c1nc2c(o1)CC2

| bond | radicals formed | enthalpy of homolysis (kJ/mol) |
| --- | --- | --- |
| C-H | [c]1nc2c(o1)CC2 + hydrogen atom, [H] | 494 |
| C-H | [CH]1Cc2ncoc21 + hydrogen atom, [H] | 386 |

c1nc2c(o1)CCCO2

| bond | radicals formed | enthalpy of homolysis (kJ/mol) |
| --- | --- | --- |
| C-H | [c]1nc2c(o1)CCCO2 + hydrogen atom, [H] | 497 |
| C-H | [CH]1COc2ncoc2C1 + hydrogen atom, [H] | 420 |
| C-H | [CH]1CCc2ocnc2O1 + hydrogen atom, [H] | 405 |
| C-H | [CH]1CCOc2ncoc21 + hydrogen atom, [H] | 353 |